## Reaction enthalpies from bond strengths, calculated (gas phase, 298.15 K, bond dissociation enthalpies in kJ/mol, ±2 kJ/mol)

O=Cc1nccc(Br)n1 + Br → BrBr + O=Cc1ncccn1: ΔH 45 kJ/mol
  broken: Br-C in O=Cc1nccc(Br)n1 319, Br-H in Br 365
  formed: Br-Br in BrBr 192, C-H in O=Cc1ncccn1 447

O=Cc1nccc([N+](=O)[O-])n1 + BrBr → O=Cc1nc(Br)cc([N+](=O)[O-])n1 + Br: ΔH -39 kJ/mol
  broken: C-H in O=Cc1nccc([N+](=O)[O-])n1 454, Br-Br in BrBr 192
  formed: C-Br in O=Cc1nc(Br)cc([N+](=O)[O-])n1 320, H-Br in Br 365

O=[N+]([O-])c1ccnc(Br)n1 + ClCl → O=[N+]([O-])c1cc(Cl)nc(Br)n1 + Cl: ΔH -120 kJ/mol
  broken: C-H in O=[N+]([O-])c1ccnc(Br)n1 456, Cl-Cl in ClCl 242
  formed: C-Cl in O=[N+]([O-])c1cc(Cl)nc(Br)n1 387, H-Cl in Cl 431

O=[N+]([O-])c1ccnc(C2CC2)n1 + F → FC1CC1 + O=[N+]([O-])c1ccncn1: ΔH 94 kJ/mol
  broken: C-C in O=[N+]([O-])c1ccnc(C2CC2)n1 487, F-H in F 570
  formed: C-F in FC1CC1 501, C-H in O=[N+]([O-])c1ccncn1 462

O=[N+]([O-])c1ccnc(CO)n1 + Br → OCc1nccc(Br)n1 + O=[NH+][O-]: ΔH 14 kJ/mol
  broken: C-N in O=[N+]([O-])c1ccnc(CO)n1 264, Br-H in Br 365
  formed: C-Br in OCc1nccc(Br)n1 321, N-H in O=[NH+][O-] 294